# Conformers (computed, gas phase, atoms numbered as in the SMILES, hydrogens last, ±0.004 eV)

## CO[C@@H]1CCC[C@@H]2CC[C@@H](N)[C@@H]21

{"conformer": "1", "shape": "C1-O2-C3-C4 -162°; C9-C10-N11-H29 -57°; O2 on C3 equatorial; C8 on C7 equatorial; C10 on C12 axial", "delta_e_ev": 0.000}
{"conformer": "2", "shape": "C1-O2-C3-C4 -69°; C9-C10-N11-H29 173°; O2 on C3 equatorial; C8 on C7 equatorial; C10 on C12 axial", "delta_e_ev": 0.029}
{"conformer": "3", "shape": "C1-O2-C3-C4 -74°; C9-C10-N11-H29 -58°; O2 on C3 axial; C8 on C7 axial; C10 on C12 equatorial", "delta_e_ev": 0.073}
{"conformer": "4", "shape": "C1-O2-C3-C4 -76°; C9-C10-N11-H29 175°; O2 on C3 axial; C8 on C7 axial; C10 on C12 equatorial", "delta_e_ev": 0.110}

## CO[C@@H]1CCC[C@H]2CC[C@@H](N)[C@@H]21

{"conformer": "1", "shape": "C1-O2-C3-C4 -65°; C9-C10-N11-H29 -55°", "delta_e_ev": 0.000}
{"conformer": "2", "shape": "C1-O2-C3-C4 -70°; C9-C10-N11-H29 48°", "delta_e_ev": 0.049}
{"conformer": "3", "shape": "C1-O2-C3-C4 47°; C9-C10-N11-H29 -58°", "delta_e_ev": 0.147}
{"conformer": "4", "shape": "C1-O2-C3-C4 47°; C9-C10-N11-H29 180°", "delta_e_ev": 0.159}

## CO[C@@H]1CCC[C@H]2CC[C@H](N)[C@@H]21

{"conformer": "1", "shape": "C1-O2-C3-C4 -68°; C9-C10-N11-H29 -163°; O2 on C3 axial; C8 on C7 equatorial; C10 on C12 equatorial; hydrogen bond N11-H···O2 2.16 Å", "delta_e_ev": 0.000}
{"conformer": "2", "shape": "C1-O2-C3-C4 -90°; C9-C10-N11-H29 55°; O2 on C3 axial; C8 on C7 equatorial; C10 on C12 equatorial; hydrogen bond N11-H···O2 2.28 Å", "delta_e_ev": 0.004}
{"conformer": "3", "shape": "C1-O2-C3-C4 46°; C9-C10-N11-H29 65°; O2 on C3 axial; C8 on C7 equatorial; C10 on C12 equatorial; hydrogen bond N11-H···O2 2.20 Å", "delta_e_ev": 0.183}
{"conformer": "4", "shape": "C1-O2-C3-C4 -66°; C9-C10-N11-H29 -172°; hydrogen bond N11-H···O2 2.07 Å", "delta_e_ev": 0.235}